## Isomers, calculated (isolated molecules, 298.15 K)

### C13H16OS (±0.03 eV)

isomer: enthalpy above the lowest of these (eV)
CS[C@H]1CC[C@@H](c2ccc(C)cc2)C1=O: 0.000
CS[C@H]1CC[C@@H](Cc2ccccc2)C1=O: 0.026
C=C(C)COC(=S)CCc1ccccc1: 0.967

### C6H12BrN (±0.016 eV)

NC[C@H]1CC[C@H](Br)C1: 0.037
CN(C)C/C=C/CBr: 1.171
NC[C@H]1CCC[C@H]1Br: 0.000

### C6H9NO3 (±0.009 eV)

CC[C@H]1NC(=O)[C@H]1C(=O)O: 0.044
CC[C@H]1NC(=O)[C@@H]1C(=O)O: 0.000

### C6H14BNO2 (±0.02 eV)

C=C(C)[C@H](CN)CB(O)O: 0.541
C/N=C(/CB(O)O)C(C)C: 0.221
CC[C@H]1NCC[C@@H]1B(O)O: 0.273
C[C@H]1CC[C@@](C)(B(O)O)N1: 0.000
C=CCC[C@H](CN)B(O)O: 0.637
NC[C@H](CB(O)O)C1CC1: 0.987

### C9H14 (±0.008 eV)

C#CC/C=C\CC(C)C: 0.063
C#CC/C=C/CC(C)C: 0.000

### C12H22N2OS2 (±0.012 eV)

CS[C@H]1CN[C@@](/C=C/C(C)(C)C)(NC(C)=O)S1: 0.054
CS[C@H]1CN[C@](/C=C/C(C)(C)C)(NC(C)=O)S1: 0.000
CS[C@H]1CN[C@](/C=C\C(C)(C)C)(NC(C)=O)S1: 0.341
CS[C@H]1CN[C@@](/C=C\C(C)(C)C)(NC(C)=O)S1: 0.363